Conformers of NC(=O)C(O)(O)CBr, calculated (isolated molecules, atoms numbered as in the SMILES, hydrogens last, ±0.1 kcal/mol)

| conformer | shape | relative energy (kcal/mol) |
| --- | --- | --- |
| 1 | H9-N1-C2-O3 -163°; N1-C2-C4-O5 -37°; C2-C4-O5-H11 175°; C2-C4-O6-H12 -11°; C2-C4-C7-Br8 -177°; hydrogen bond O6-H···O3 2.03 Å | 0.00 |
| 2 | H9-N1-C2-O3 176°; N1-C2-C4-O5 -29°; C2-C4-O5-H11 -81°; C2-C4-O6-H12 -19°; C2-C4-C7-Br8 -67°; hydrogen bond O6-H···O3 2.00 Å | 0.47 |
| 3 | H9-N1-C2-O3 -1°; N1-C2-C4-O5 -41°; C2-C4-O5-H11 -176°; C2-C4-O6-H12 -6°; C2-C4-C7-Br8 -71°; hydrogen bond O6-H···O3 1.96 Å | 1.07 |
| 4 | H9-N1-C2-O3 163°; N1-C2-C4-O5 -91°; C2-C4-O5-H11 61°; C2-C4-O6-H12 173°; C2-C4-C7-Br8 -174° | 1.73 |
| 5 | H9-N1-C2-O3 8°; N1-C2-C4-O5 156°; C2-C4-O5-H11 15°; C2-C4-O6-H12 109°; C2-C4-C7-Br8 -175°; hydrogen bond O5-H···O3 2.02 Å | 1.81 |